Enthalpies of homolysis (calculated, gas phase, 298.15 K, some bonds left out, from a machine-learned potential, ±0.5 kcal/mol):

FC(F)n1cnnn1

{"bond": "C-H", "radicals_formed": "FC(F)n1[c]nnn1 + hydrogen atom ([H])", "enthalpy_of_homolysis_kcal_per_mol": 122.1}
{"bond": "C-F", "radicals_formed": "fluorine atom ([F]) + F[CH]n1cnnn1", "enthalpy_of_homolysis_kcal_per_mol": 118.2}
{"bond": "C-H", "radicals_formed": "F[C](F)n1cnnn1 + hydrogen atom ([H])", "enthalpy_of_homolysis_kcal_per_mol": 106.5}
{"bond": "C-N", "radicals_formed": "F[CH]F + C1=NN=N[N]1", "enthalpy_of_homolysis_kcal_per_mol": 100.2}

FC(F)n1nccn1

{"bond": "C-H", "radicals_formed": "FC(F)n1n[c]cn1 + hydrogen atom ([H])", "enthalpy_of_homolysis_kcal_per_mol": 120.0}
{"bond": "C-F", "radicals_formed": "fluorine atom ([F]) + F[CH]n1nccn1", "enthalpy_of_homolysis_kcal_per_mol": 117.9}
{"bond": "C-H", "radicals_formed": "F[C](F)n1nccn1 + hydrogen atom ([H])", "enthalpy_of_homolysis_kcal_per_mol": 106.7}

FC1(Br)CCC1

{"bond": "C-F", "radicals_formed": "fluorine atom ([F]) + Br[C]1CCC1", "enthalpy_of_homolysis_kcal_per_mol": 113.9}
{"bond": "C-H", "radicals_formed": "FC1(Br)C[CH]C1 + hydrogen atom ([H])", "enthalpy_of_homolysis_kcal_per_mol": 101.8}
{"bond": "C-H", "radicals_formed": "FC1(Br)[CH]CC1 + hydrogen atom ([H])", "enthalpy_of_homolysis_kcal_per_mol": 100.0}
{"bond": "C-Br", "radicals_formed": "F[C]1CCC1 + bromine atom ([Br])", "enthalpy_of_homolysis_kcal_per_mol": 71.8}

FC12CCCC1CCN2

{"bond": "C-F", "radicals_formed": "fluorine atom ([F]) + C1C[C]2NCCC2C1", "enthalpy_of_homolysis_kcal_per_mol": 116.5}
{"bond": "C-H", "radicals_formed": "FC12[CH]CCC1CCN2 + hydrogen atom ([H])", "enthalpy_of_homolysis_kcal_per_mol": 99.3}
{"bond": "N-H", "radicals_formed": "FC12CCCC1CC[N]2 + hydrogen atom ([H])", "enthalpy_of_homolysis_kcal_per_mol": 98.5}
{"bond": "C-H", "radicals_formed": "FC12CCC[C]1CCN2 + hydrogen atom ([H])", "enthalpy_of_homolysis_kcal_per_mol": 98.3}
{"bond": "C-H", "radicals_formed": "FC12C[CH]CC1CCN2 + hydrogen atom ([H])", "enthalpy_of_homolysis_kcal_per_mol": 98.1}
{"bond": "C-H", "radicals_formed": "FC12CCCC1[CH]CN2 + hydrogen atom ([H])", "enthalpy_of_homolysis_kcal_per_mol": 98.1}
{"bond": "C-H", "radicals_formed": "FC12CC[CH]C1CCN2 + hydrogen atom ([H])", "enthalpy_of_homolysis_kcal_per_mol": 97.2}
{"bond": "C-H", "radicals_formed": "FC12CCCC1C[CH]N2 + hydrogen atom ([H])", "enthalpy_of_homolysis_kcal_per_mol": 92.6}